# Isomers, computed (isolated molecules, 298.15 K)

## C8H6N4O2 (±0.6 kcal/mol)

{"isomer": "CC(=O)c1cccnc1C(=O)N=[N+]=[N-]", "delta_h_relative_to_the_lowest_isomer_listed_kcal_per_mol": 29.7}
{"isomer": "O=C(Oc1ccccc1)n1cnnn1", "delta_h_relative_to_the_lowest_isomer_listed_kcal_per_mol": 23.7}
{"isomer": "COC(=O)c1cncc2ncnnc12", "delta_h_relative_to_the_lowest_isomer_listed_kcal_per_mol": 22.7}
{"isomer": "O=C(Oc1ccncn1)c1ccn[nH]1", "delta_h_relative_to_the_lowest_isomer_listed_kcal_per_mol": 0.7}
{"isomer": "O=C(Oc1nc[nH]n1)c1ccccn1", "delta_h_relative_to_the_lowest_isomer_listed_kcal_per_mol": 0.0}

## C7H14FN (±0.19 kcal/mol)

{"isomer": "CC(C)(C)/C=N\\CCF", "delta_h_relative_to_the_lowest_isomer_listed_kcal_per_mol": 7.7}
{"isomer": "CC(C)(C)/C=N/CCF", "delta_h_relative_to_the_lowest_isomer_listed_kcal_per_mol": 0.0}

## C12H14O2 (±0.6 kcal/mol)

{"isomer": "CO/C=C/[C@@H]1C[C@H]1Oc1ccccc1", "delta_h_relative_to_the_lowest_isomer_listed_kcal_per_mol": 54.5}
{"isomer": "OC/C=C/[C@@H]1C[C@@H]1Oc1ccccc1", "delta_h_relative_to_the_lowest_isomer_listed_kcal_per_mol": 47.4}
{"isomer": "COc1ccc([C@@H]2CC[C@H]2C=O)cc1", "delta_h_relative_to_the_lowest_isomer_listed_kcal_per_mol": 34.5}
{"isomer": "Cc1ccc([C@@H]2CC[C@H]2C(=O)O)cc1", "delta_h_relative_to_the_lowest_isomer_listed_kcal_per_mol": 0.0}